**Enthalpies of homolysis (computed, isolated molecules, 298.15 K, ±2 kJ/mol)**

CC(C)CCCc1ccccc1:

bond: radicals formed; enthalpy of homolysis (kJ/mol)
C-C: [CH2]CC(C)C + [CH2]c1ccccc1 (benzyl radical); 323
C-C: C[CH]C (isopropyl radical) + [CH2]CCc1ccccc1; 365
C-C: [CH3] (methyl radical) + C[CH]CCCc1ccccc1; 366
C-H: CC(C)CC[CH]c1ccccc1 + [H] (hydrogen atom); 368
C-C: [CH2]C(C)C + [CH2]Cc1ccccc1; 374
C-H: C[C](C)CCCc1ccccc1 + [H] (hydrogen atom); 405
C-H: CC(C)C[CH]Cc1ccccc1 + [H] (hydrogen atom); 412
C-H: CC(C)[CH]CCc1ccccc1 + [H] (hydrogen atom); 415
C-H: [CH2]C(C)CCCc1ccccc1 + [H] (hydrogen atom); 426
C-C: [CH2]CCC(C)C + [c]1ccccc1 (phenyl radical); 430
C-H: CC(C)CCCc1[c]cccc1 + [H] (hydrogen atom); 470
C-H: CC(C)CCCc1c[c]ccc1 + [H] (hydrogen atom); 470
C-H: CC(C)CCCc1cc[c]cc1 + [H] (hydrogen atom); 472

C=CCCc1cccc(C(C)=O)c1:

C-C: [CH2]C=C (allyl radical) + [CH2]c1cccc(C(C)=O)c1; 264
C-C: C=CCCc1cccc([C]=O)c1 + [CH3] (methyl radical); 355
C-H: C=C[CH]Cc1cccc(C(C)=O)c1 + [H] (hydrogen atom); 359
C-H: C=CC[CH]c1cccc(C(C)=O)c1 + [H] (hydrogen atom); 370
C-H: [CH2]C(=O)c1cccc(CCC=C)c1 + [H] (hydrogen atom); 404
C-C: C=CCCc1c[c]ccc1 + C[C]=O (acetyl radical); 409
C-C: [CH]=C (vinyl radical) + [CH2]Cc1cccc(C(C)=O)c1; 421
C-C: [CH2]CC=C + CC(=O)c1c[c]ccc1; 432
C-H: C=[C]CCc1cccc(C(C)=O)c1 + [H] (hydrogen atom); 450
C-H: [CH]=CCCc1cccc(C(C)=O)c1 + [H] (hydrogen atom); 464
C-H: C=CCCc1[c]c(C(C)=O)ccc1 + [H] (hydrogen atom); 466
C-H: C=CCCc1cc[c]c(C(C)=O)c1 + [H] (hydrogen atom); 469
C-H: C=CCCc1c[c]cc(C(C)=O)c1 + [H] (hydrogen atom); 471
C-H: C=CCCc1[c]ccc(C(C)=O)c1 + [H] (hydrogen atom); 471